# Computed reaction thermochemistry (isolated molecules, 298.15 K, ±0.5 to 1 kcal/mol)

reaction                                                                                                                   type                                              heat of reaction (kcal/mol)  ΔG (kcal/mol)
O=CC1CCC(Cl)CC1 + CN (methylamine) → CN=CC1CCC(Cl)CC1 + O (water)                                                          imine formation with methylamine                  -5.4                         -4.3
O=CC1CCC(Cl)CC1 → O=CC1CC=CCC1 + Cl (hydrogen chloride)                                                                    loss of hydrogen chloride                         15.9                         4.5
COc1csc(C(=O)Nc2nnoc2S)n1 + O (water) → COc1csc(C(=O)O)n1 + Nc1nnoc1S                                                      hydrolysis of the C(=O)-N bond                    6.7                          3.8
COc1csc(C(=O)Nc2nnoc2S)n1 + ClCl (chlorine) → COc1nc(C(=O)Nc2nnoc2S)sc1Cl + Cl (hydrogen chloride)                         chlorination of the aromatic ring                 -23.0                        -22.8
COP(=O)(OC)OC1CCCC1C(N)=O + O (water) → COP(=O)(OC)OC1CCCC1C(=O)O + N (ammonia)                                            hydrolysis of the C(=O)-N bond                    7.1                          6.5
COP(=O)(OC)OC1CCCC1C(N)=O + O (water) → CO (methanol) + COP(=O)(O)OC1CCCC1C(N)=O                                           hydrolysis of the phosphate                       3.7                          2.5
NCC(CO)CC1CC1 + [H][H] (hydrogen) → CC(C)CC(CN)CO                                                                          opening of the three-membered ring with hydrogen  -36.7                        -28.8
NCC(CO)CC1CC1 → C=C(CN)CC1CC1 + O (water)                                                                                  loss of water                                     9.5                          -2.7
CS(=O)(=O)c1cccc2ccc(C3CC3)cc12 + [H][H] (hydrogen) → CC(C)c1ccc2cccc(S(C)(=O)=O)c2c1                                      opening of the three-membered ring with hydrogen  -36.5                        -28.7
CS(=O)(=O)c1cccc2ccc(C3CC3)cc12 + O[N+](=O)[O-] (nitric acid) → CS(=O)(=O)c1cccc2cc([N+](=O)[O-])c(C3CC3)cc12 + O (water)  nitration of the aromatic ring with nitric acid   -26.6                        -25.1
O=CC1NC(=O)C1CF + ClCl (chlorine) → O=CC1NC(=O)C1(Cl)CF + Cl (hydrogen chloride)                                           chlorination of a saturated carbon                -26.7                        -25.8
O=CC1NC(=O)C1CF + CO (methanol) → COC(O)C1NC(=O)C1CF                                                                       addition of methanol to the carbonyl group        -15.7                        -2.7
O=[N+]([O-])c1cn[nH]c1 + O[N+](=O)[O-] (nitric acid) → O=[N+]([O-])c1cn[nH]c1[N+](=O)[O-] + O (water)                      nitration of the aromatic ring with nitric acid   -15.6                        -14.3
O=[N+]([O-])c1cn[nH]c1 + 3 [H][H] (hydrogen) → Nc1cn[nH]c1 + 2 O (water)                                                   reduction of the nitro group with hydrogen        -106.4                       -103.7
CC(=O)OC1CCN(F)C(=O)C1 + ClCl (chlorine) → O=C(CCl)OC1CCN(F)C(=O)C1 + Cl (hydrogen chloride)                               chlorination of a saturated carbon                -22.6                        -21.5
CC(=O)OC1CCN(F)C(=O)C1 + C (methane) → CC (ethane) + O=COC1CCN(F)C(=O)C1                                                   exchange of groups with methane                   10.5                         10.3